Relaxed molecules, computed positions (bohr). Atoms in the order of the SMILES, hydrogens last

C/C=C/C=C\C=C\c1ccccc1

27
C/C=C/C=C\C=C\c1ccccc1
C 2.421 -0.844 -9.527
C -0.017 -0.122 -8.305
C -0.390 -0.014 -5.799
C -2.784 0.696 -4.679
C -3.297 0.873 -2.182
C -1.547 0.400 -0.140
C -2.217 0.626 2.306
C -0.604 0.217 4.509
C -1.576 0.739 6.913
C -0.116 0.412 9.070
C 2.353 -0.456 8.867
C 3.345 -0.996 6.488
C 1.887 -0.666 4.337
H 3.857 -1.276 -8.119
H 2.179 -2.495 -10.737
H 3.125 0.678 -10.726
H -1.582 0.348 -9.546
H 1.170 -0.485 -4.558
H -4.296 1.122 -5.995
H -5.189 1.426 -1.628
H 0.368 -0.136 -0.617
H -4.146 1.189 2.719
H -3.498 1.419 7.078
H -0.906 0.836 10.906
H 3.499 -0.710 10.539
H 5.265 -1.674 6.314
H 2.692 -1.101 2.510

Double bonds: C2=C3, C4=C5, C6=C7
Aromatic bonds: C8:C9, C8:C13, C9:C10, C10:C11, C11:C12, C12:C13

Angles: C1–C2–C3 124°, C2–C3–C4 123°, C3–C4–C5 126°, C4–C5–C6 126°, C5–C6–C7 122°, C6–C7–C8 127°, C7–C8–C9 119°, C7–C8–C13 123°, C9–C8–C13 118°, C8–C9–C10 121°, C9–C10–C11 120°, C10–C11–C12 119°, C11–C12–C13 120°, C8–C13–C12 121°

C2=C3 E: C1 and C4 on opposite sides
C4=C5 Z: C3 and C6 on the same side
C6=C7 E: C5 and C8 on opposite sides

CS(=O)(=O)/C=C/[C@H]1C[C@H]1[N+](=O)[O-]

21
CS(=O)(=O)/C=C/[C@H]1C[C@H]1[N+](=O)[O-]
C 1.989 -0.996 6.054
S 3.347 -1.965 3.164
O 6.035 -1.720 3.389
O 2.230 -4.330 2.470
C 2.326 0.347 1.017
C 0.622 -0.233 -0.746
C -0.162 1.570 -2.712
C -1.124 0.613 -5.211
C -2.916 1.886 -3.461
N -4.832 0.369 -2.155
O -6.591 1.541 -1.229
O -4.547 -1.918 -2.046
H 2.672 -2.324 7.469
H 2.632 0.902 6.497
H -0.054 -1.089 5.898
H 3.255 2.162 1.173
H -0.180 -2.114 -0.764
H 0.863 3.337 -2.730
H -1.336 -1.408 -5.369
H -0.612 1.617 -6.908
H -3.616 3.763 -3.806

Double bonds: S2=O3, S2=O4, C5=C6, N10=O11

Angles: C1–S2–O3 108°, C1–S2–O4 108°, C1–S2–C5 103°, O3–S2–O4 121°, O3–S2–C5 107°, O4–S2–C5 108°, S2–C5–C6 120°, C5–C6–C7 122°, C6–C7–C8 120°, C6–C7–C9 122°, C8–C7–C9 59°, C7–C8–C9 61°, C7–C9–C8 60°, C7–C9–N10 119°, C8–C9–N10 119°, C9–N10–O11 116°, C9–N10–O12 119°, O11–N10–O12 125°

C5=C6 E: S2 and C7 on opposite sides

N#Cc1ccc(/C=C\C=C/C(N)=O)cc1

25
N#Cc1ccc(/C=C\C=C/C(N)=O)cc1
N -6.227 -9.845 1.547
C -4.703 -8.278 1.440
C -2.815 -6.339 1.306
C -1.036 -6.095 3.238
C 0.791 -4.227 3.085
C 0.863 -2.547 1.042
C 2.839 -0.601 0.968
C 2.607 1.814 0.186
C 0.241 2.994 -0.537
C -0.052 5.312 -1.542
C 2.029 7.078 -2.194
N 1.214 9.398 -2.969
O 4.270 6.559 -2.095
C -0.908 -2.847 -0.900
C -2.736 -4.721 -0.774
H -1.093 -7.365 4.835
H 2.176 -4.044 4.577
H 4.675 -1.192 1.655
H 4.267 3.000 0.158
H -1.471 1.934 -0.160
H -1.956 5.972 -1.899
H 2.527 10.725 -3.295
H -0.602 9.909 -2.843
H -0.811 -1.644 -2.547
H -4.089 -4.952 -2.284

Double bonds: C7=C8, C9=C10, C11=O13
Triple bond: N1#C2
Aromatic bonds: C3:C4, C3:C15, C4:C5, C5:C6, C6:C14, C14:C15

Angles: N1–C2–C3 180°, C2–C3–C4 120°, C2–C3–C15 120°, C4–C3–C15 120°, C3–C4–C5 120°, C4–C5–C6 121°, C5–C6–C7 119°, C5–C6–C14 118°, C7–C6–C14 122°, C6–C7–C8 127°, C7–C8–C9 125°, C8–C9–C10 127°, C9–C10–C11 125°, C10–C11–N12 114°, C10–C11–O13 125°, N12–C11–O13 122°, C6–C14–C15 121°, C3–C15–C14 120°

C7=C8 Z: C6 and C9 on the same side
C9=C10 Z: C8 and C11 on the same side

COc1ccc(C[C@H](C=O)[S@](C)=O)cc1

29
COc1ccc(C[C@H](C=O)[S@](C)=O)cc1
C -4.810 -7.917 -0.784
O -2.202 -7.467 -1.155
C -1.268 -5.250 -0.256
C 1.310 -4.848 -0.655
C 2.432 -2.644 0.189
C 1.030 -0.793 1.451
C 2.250 1.634 2.284
C 2.547 3.546 0.125
C 3.828 5.914 1.031
O 5.611 6.865 -0.033
S -0.633 4.280 -1.055
C 0.215 6.883 -3.066
O -2.058 5.342 1.118
C -1.530 -1.222 1.838
C -2.693 -3.432 0.997
H -5.279 -7.965 1.222
H -5.955 -6.479 -1.720
H -5.192 -9.747 -1.621
H 2.390 -6.288 -1.620
H 4.435 -2.360 -0.122
H 1.130 2.517 3.772
H 4.127 1.259 3.055
H 3.587 2.762 -1.473
H 3.019 6.762 2.753
H 0.887 8.461 -1.935
H 1.662 6.273 -4.396
H -1.498 7.410 -4.069
H -2.654 0.198 2.791
H -4.688 -3.697 1.329

Double bonds: C9=O10, S11=O13
Aromatic bonds: C3:C4, C3:C15, C4:C5, C5:C6, C6:C14, C14:C15

Angles: C1–O2–C3 117°, O2–C3–C4 116°, O2–C3–C15 125°, C4–C3–C15 120°, C3–C4–C5 120°, C4–C5–C6 121°, C5–C6–C7 121°, C5–C6–C14 118°, C7–C6–C14 121°, C6–C7–C8 113°, C7–C8–C9 111°, C7–C8–S11 107°, C9–C8–S11 110°, C8–C9–O10 123°, C8–S11–C12 98°, C8–S11–O13 106°, C12–S11–O13 107°, C6–C14–C15 121°, C3–C15–C14 120°

C8 [C@H]: H23, C9, S11 anticlockwise seen from C7

C=C/C=C(\B(O)O)C(=O)C(F)F

19
C=C/C=C(\B(O)O)C(=O)C(F)F
C 1.305 -3.362 4.795
C 0.383 -2.974 2.465
C 0.502 -0.482 1.345
C -0.355 0.226 -0.974
B -1.693 -1.577 -2.953
O -2.093 -4.056 -2.361
O -2.474 -0.732 -5.235
C -0.021 2.888 -1.713
O -0.675 3.739 -3.762
C 1.182 4.855 0.053
F -0.135 5.053 2.241
F 3.588 4.209 0.651
H 2.147 -1.836 5.866
H 1.235 -5.204 5.672
H -0.455 -4.493 1.397
H 1.384 0.917 2.552
H -2.932 -4.895 -3.736
H -2.085 1.048 -5.418
H 1.193 6.680 -0.890

Double bonds: C1=C2, C3=C4, C8=O9

Angles: C1–C2–C3 120°, C2–C3–C4 127°, C3–C4–B5 125°, C3–C4–C8 118°, B5–C4–C8 117°, C4–B5–O6 120°, C4–B5–O7 122°, O6–B5–O7 118°, C4–C8–O9 124°, C4–C8–C10 122°, O9–C8–C10 114°, C8–C10–F11 111°, C8–C10–F12 111°, F11–C10–F12 108°

C3=C4 E: C2 and C8 on opposite sides

CC#C[C@H](O)CC(F)(F)F

17
CC#C[C@H](O)CC(F)(F)F
C -5.286 2.950 0.749
C -2.770 1.846 0.974
C -0.699 0.906 1.125
C 1.829 -0.196 1.360
O 3.585 1.579 2.358
C 2.958 -0.995 -1.165
C 1.770 -3.313 -2.303
F 1.845 -5.283 -0.710
F 3.007 -4.004 -4.400
F -0.647 -2.969 -2.945
H -6.361 2.677 2.479
H -5.163 4.968 0.372
H -6.314 2.068 -0.797
H 1.725 -1.845 2.599
H 2.755 2.492 3.687
H 4.946 -1.424 -0.859
H 2.819 0.541 -2.523

Triple bond: C2#C3

Angles: C1–C2–C3 179°, C2–C3–C4 179°, C3–C4–O5 111°, C3–C4–C6 113°, O5–C4–C6 105°, C4–C6–C7 114°, C6–C7–F8 112°, C6–C7–F9 110°, C6–C7–F10 113°, F8–C7–F9 107°, F8–C7–F10 107°, F9–C7–F10 107°

C4 [C@H]: H14, O5, C6 anticlockwise seen from C3

O=C(O)CC(=S)OCF

14
O=C(O)CC(=S)OCF
O 2.055 0.259 3.422
C 0.001 -0.695 3.444
O -0.889 -2.067 5.393
C -1.951 -0.535 1.366
C -0.974 0.945 -0.843
S -1.797 3.813 -1.510
O 0.694 -0.497 -2.117
C 1.974 0.573 -4.175
F 0.475 0.471 -6.264
H 0.426 -2.084 6.657
H -3.643 0.346 2.123
H -2.420 -2.455 0.782
H 2.435 2.536 -3.792
H 3.616 -0.612 -4.485

Double bonds: O1=C2, C5=S6

Angles: O1–C2–O3 123°, O1–C2–C4 126°, O3–C2–C4 110°, C2–C4–C5 111°, C4–C5–S6 125°, C4–C5–O7 109°, S6–C5–O7 127°, C5–O7–C8 118°, O7–C8–F9 109°

CS/C=C\C(=O)COC(C)=O

21
CS/C=C\C(=O)COC(C)=O
C 2.945 -2.181 7.216
S 1.514 -0.733 4.488
C 3.035 -2.439 2.125
C 2.836 -2.223 -0.402
C 1.286 -0.473 -1.912
O 1.396 -0.517 -4.201
C -0.434 1.391 -0.567
O -1.745 2.913 -2.328
C -3.667 1.720 -3.522
C -4.726 3.340 -5.582
O -4.383 -0.358 -2.951
H 4.968 -1.840 7.243
H 2.546 -4.194 7.258
H 2.088 -1.292 8.859
H 4.307 -3.867 2.855
H 3.959 -3.488 -1.547
H 0.689 2.674 0.587
H -1.750 0.369 0.647
H -3.333 3.469 -7.091
H -5.080 5.237 -4.884
H -6.451 2.495 -6.295

Double bonds: C3=C4, C5=O6, C9=O11

Angles: C1–S2–C3 99°, S2–C3–C4 129°, C3–C4–C5 129°, C4–C5–O6 120°, C4–C5–C7 119°, O6–C5–C7 121°, C5–C7–O8 111°, C7–O8–C9 114°, O8–C9–C10 111°, O8–C9–O11 123°, C10–C9–O11 126°

C3=C4 Z: S2 and C5 on the same side